# Computed bond dissociation enthalpies of CC(=C=O)CO (gas phase, 298.15 K, from a machine-learned potential, ±0.4 kcal/mol)

| bond | radicals formed | bond dissociation enthalpy (kcal/mol) |
| --- | --- | --- |
| C-C | methyl radical ([CH3]) + O=C=[C]CO | 90.7 |
| C-C | C[C]=C=O + [CH2]O | 87.0 |
| C-O | [CH2]C(C)=C=O + hydroxyl radical ([OH]) | 83.5 |
| C-H | [CH2]C(=C=O)CO + hydrogen atom ([H]) | 91.2 |
| C-H | CC(=C=O)[CH]O + hydrogen atom ([H]) | 81.8 |
| O-H | CC(=C=O)C[O] + hydrogen atom ([H]) | 106.7 |